## Calculated bond strengths (gas phase, 298.15 K, from a machine-learned potential, ±0.02 eV)

### CSc1ccc(N(C)C)nn1

bond: radicals formed | bond dissociation enthalpy (eV)
C-S: methyl radical ([CH3]) + CN(C)c1ccc([S])nn1 | 3.029
C-N: C[N]c1ccc(SC)nn1 + methyl radical ([CH3]) | 3.154
C-S: C[S] + CN(C)c1cc[c]nn1 | 3.713
C-H: [CH2]N(C)c1ccc(SC)nn1 + hydrogen atom ([H]) | 3.921
C-H: [CH2]Sc1ccc(N(C)C)nn1 + hydrogen atom ([H]) | 4.108
C-N: CSc1cc[c]nn1 + C[N]C | 4.183
C-H: CSc1c[c]c(N(C)C)nn1 + hydrogen atom ([H]) | 4.726
C-H: CSc1[c]cc(N(C)C)nn1 + hydrogen atom ([H]) | 4.823

### CSc1ccc(NC(C)=O)nn1

C-S: methyl radical ([CH3]) + CC(=O)Nc1ccc([S])nn1 | 3.163
C-N: CSc1ccc([NH])nn1 + acetyl radical (C[C]=O) | 3.727
C-S: C[S] + CC(=O)Nc1cc[c]nn1 | 3.738
C-C: CSc1ccc(N[C]=O)nn1 + methyl radical ([CH3]) | 3.868
C-H: [CH2]Sc1ccc(NC(C)=O)nn1 + hydrogen atom ([H]) | 4.124
C-H: [CH2]C(=O)Nc1ccc(SC)nn1 + hydrogen atom ([H]) | 4.247
N-H: CSc1ccc([N]C(C)=O)nn1 + hydrogen atom ([H]) | 4.481
C-N: CSc1cc[c]nn1 + CC([NH])=O | 4.842
C-H: CSc1[c]cc(NC(C)=O)nn1 + hydrogen atom ([H]) | 4.865
C-H: CSc1c[c]c(NC(C)=O)nn1 + hydrogen atom ([H]) | 4.897

### CSc1ccc(S)nn1

C-S: methyl radical ([CH3]) + [S]c1ccc(S)nn1 | 3.195
S-H: CSc1ccc([S])nn1 + hydrogen atom ([H]) | 3.693
C-S: CSc1cc[c]nn1 + sulfanyl radical ([SH]) | 3.728
C-S: C[S] + Sc1cc[c]nn1 | 3.731
C-H: [CH2]Sc1ccc(S)nn1 + hydrogen atom ([H]) | 4.130
C-H: CSc1c[c]c(S)nn1 + hydrogen atom ([H]) | 4.845
C-H: CSc1[c]cc(S)nn1 + hydrogen atom ([H]) | 4.851

### CSc1ccc(SC)nn1

C-S: methyl radical ([CH3]) + CSc1ccc([S])nn1 | 3.176
C-S: C[S] + CSc1cc[c]nn1 | 3.721
C-H: [CH2]Sc1ccc(SC)nn1 + hydrogen atom ([H]) | 4.125
C-H: CSc1[c]cc(SC)nn1 + hydrogen atom ([H]) | 4.847

### Cc1ccc(Br)nn1

C-Br: Cc1cc[c]nn1 + bromine atom ([Br]) | 3.365
C-H: [CH2]c1ccc(Br)nn1 + hydrogen atom ([H]) | 3.983
C-C: methyl radical ([CH3]) + Brc1cc[c]nn1 | 4.450
C-H: Cc1[c]cc(Br)nn1 + hydrogen atom ([H]) | 4.811
C-H: Cc1c[c]c(Br)nn1 + hydrogen atom ([H]) | 4.873

### Cc1ccc(C#N)nn1

C-H: [CH2]c1ccc(C#N)nn1 + hydrogen atom ([H]) | 3.960
C-C: methyl radical ([CH3]) + N#Cc1cc[c]nn1 | 4.486
C-H: Cc1[c]cc(C#N)nn1 + hydrogen atom ([H]) | 4.836
C-H: Cc1c[c]c(C#N)nn1 + hydrogen atom ([H]) | 4.881
C-C: Cc1cc[c]nn1 + [C]#N | 5.468

### Cc1ccc(C(=O)O)nn1

C-H: [CH2]c1ccc(C(=O)O)nn1 + hydrogen atom ([H]) | 3.979
C-C: methyl radical ([CH3]) + O=C(O)c1cc[c]nn1 | 4.491
C-C: Cc1cc[c]nn1 + O=[C]O | 4.497
C-H: Cc1[c]cc(C(=O)O)nn1 + hydrogen atom ([H]) | 4.855
C-O: Cc1ccc([C]=O)nn1 + hydroxyl radical ([OH]) | 4.916
O-H: Cc1ccc(C([O])=O)nn1 + hydrogen atom ([H]) | 4.936
C-H: Cc1c[c]c(C(=O)O)nn1 + hydrogen atom ([H]) | 4.962

### Cc1ccc(C(C)(C)C)nn1

C-C: C[C](C)c1ccc(C)nn1 + methyl radical ([CH3]) | 3.314
C-H: [CH2]c1ccc(C(C)(C)C)nn1 + hydrogen atom ([H]) | 3.973
C-C: Cc1cc[c]nn1 + tert-butyl radical (C[C](C)C) | 4.223
C-C: methyl radical ([CH3]) + CC(C)(C)c1cc[c]nn1 | 4.415
C-H: [CH2]C(C)(C)c1ccc(C)nn1 + hydrogen atom ([H]) | 4.434
C-H: Cc1c[c]c(C(C)(C)C)nn1 + hydrogen atom ([H]) | 4.758
C-H: Cc1[c]cc(C(C)(C)C)nn1 + hydrogen atom ([H]) | 4.776